**Conformers, calculated (isolated molecules, atoms numbered as in the SMILES, hydrogens last, ±0.4 kJ/mol)**

OCC/C=C\[C@@H]1C[C@@H]1O:

conformer: shape, energy above the lowest (kJ/mol)
1: H10-O1-C2-C3 -176°; O1-C2-C3-C4 67°; C2-C3-C4-C5 -115°; C4-C5-C6-C7 155°; C7-C8-O9-H21 -134°; hydrogen bond O9-H···O1 1.92 Å, 0.00
2: H10-O1-C2-C3 53°; O1-C2-C3-C4 -63°; C2-C3-C4-C5 97°; C4-C5-C6-C7 -148°; C7-C8-O9-H21 -144°, 4.49
3: H10-O1-C2-C3 -52°; O1-C2-C3-C4 62°; C2-C3-C4-C5 -98°; C4-C5-C6-C7 -141°; C7-C8-O9-H21 -150°, 5.45
4: H10-O1-C2-C3 177°; O1-C2-C3-C4 -61°; C2-C3-C4-C5 -128°; C4-C5-C6-C7 143°; C7-C8-O9-H21 -75°, 14.97
5: H10-O1-C2-C3 -177°; O1-C2-C3-C4 -175°; C2-C3-C4-C5 -119°; C4-C5-C6-C7 154°; C7-C8-O9-H21 -92°, 16.79

C#CC(=C=O)CC=O:

1: C2-C3-C6-C7 63°; C3-C6-C7-O8 -135°, 0.00
2: C2-C3-C6-C7 -72°; C3-C6-C7-O8 -140°, 0.66
3: C2-C3-C6-C7 72°; C3-C6-C7-O8 10°, 2.33